## Electron affinities of radicals (calculated, gas phase, 298.15 K, machine-learned potential, ±0.019 eV)

| radical | anion | electron affinity (eV) |
| --- | --- | --- |
| [CH2]C(=O)OCO[SiH3] | [CH2-]C(=O)OCO[SiH3] | 2.113 |